Reaction energies, calculated (isolated molecules, 298.15 K, ±0.03 eV):

reaction: ΔH (eV), Gibbs energy of reaction (eV)
CC(=O)C1CC(N)CO1 + CO (methanol) -> COC(C)(O)C1CC(N)CO1: -0.446, 0.133
CC(=O)C1CC(N)CO1 + CN (methylamine) -> CN=C(C)C1CC(N)CO1 + O (water): 0.043, 0.062
CC(=O)C1CC(N)CO1 + ClCl (chlorine) -> NC1COC(C(=O)CCl)C1 + Cl (hydrogen chloride): -1.000, -0.979
CC(=O)C1CC(N)CO1 + O (water) -> CC(O)(O)C1CC(N)CO1: -0.259, 0.244
CC(=O)OC1CCOC1 + ClCl (chlorine) -> O=C(CCl)OC1CCOC1 + Cl (hydrogen chloride): -0.990, -0.949
CC(=O)OC1CCOC1 + O (water) -> CC(=O)O (acetic acid) + OC1CCOC1: 0.161, 0.101
CC(=O)OC1CCOC1 + C (methane) -> CC (ethane) + O=COC1CCOC1: 0.437, 0.428
CC(=O)OC1CCOC1 + ClCl (chlorine) -> CC(=O)OC1COC(Cl)C1 + Cl (hydrogen chloride): -1.482, -1.447